## Calculated effects of one substituent (gas phase, 298.15 K, from a machine-learned potential, ±0.5 kcal/mol)

### Bond dissociation enthalpy

| substituent | molecule | product | bond dissociation enthalpy (kcal/mol) |
| --- | --- | --- | --- |
| cyano | N#CCNS(=O)(=O)CO | N#CC[N]S(=O)(=O)CO + [H] | 104.3 |
| ethynyl | C#CCNS(=O)(=O)CO | C#CC[N]S(=O)(=O)CO + [H] | 102.3 |
| ethyl | CCCNS(=O)(=O)CO | CCC[N]S(=O)(=O)CO + [H] | 101.3 |
| bromo | O=S(=O)(CO)NCBr | O=S(=O)(CO)[N]CBr + [H] | 106.9 |
| vinyl | C=CCNS(=O)(=O)CO | C=CC[N]S(=O)(=O)CO + [H] | 102.3 |
| phenyl | O=S(=O)(CO)NCc1ccccc1 | O=S(=O)(CO)[N]Cc1ccccc1 + [H] | 102.1 |
| nitro | O=[N+]([O-])CNS(=O)(=O)CO | O=[N+]([O-])C[N]S(=O)(=O)CO + [H] | 108.3 |
| acetyl | CC(=O)CNS(=O)(=O)CO | CC(=O)C[N]S(=O)(=O)CO + [H] | 106.9 |

| substituent | molecule | product | bond dissociation enthalpy (kcal/mol) |
| --- | --- | --- | --- |
| H | COP(=O)(OC)c1ccccn1 | COP(=O)(OC)c1cc[c]cn1 + [H] | 113.3 |
| isopropyl | COP(=O)(OC)c1ncccc1C(C)C | COP(=O)(OC)c1nc[c]cc1C(C)C + [H] | 112.8 |
| ethynyl | C#Cc1cccnc1P(=O)(OC)OC | C#Cc1c[c]cnc1P(=O)(OC)OC + [H] | 113.4 |
| hydroxymethyl | COP(=O)(OC)c1ncccc1CO | COP(=O)(OC)c1nc[c]cc1CO + [H] | 113.1 |
| methyl | COP(=O)(OC)c1ncccc1C | COP(=O)(OC)c1nc[c]cc1C + [H] | 113.0 |
| mercapto | COP(=O)(OC)c1ncccc1S | COP(=O)(OC)c1nc[c]cc1S + [H] | 113.0 |
| dimethylamino | COP(=O)(OC)c1ncccc1N(C)C | COP(=O)(OC)c1nc[c]cc1N(C)C + [H] | 112.3 |
| methoxy | COc1cccnc1P(=O)(OC)OC | COc1c[c]cnc1P(=O)(OC)OC + [H] | 112.6 |

### Proton affinity

| substituent | molecule | product | proton affinity (kcal/mol) |
| --- | --- | --- | --- |
| trimethylsilyl | C[Si](C)(C)C(CBr)C(=O)O | C[Si](C)(C)C(CBr)C(O)=[OH+] | 203.3 |
| propynyl | CC#CC(CBr)C(=O)O | CC#CC(CBr)C(O)=[OH+] | 197.3 |
| H | O=C(O)CCBr | OC(=[OH+])CCBr | 192.7 |
| 4-methoxyphenyl | COc1ccc(C(CBr)C(=O)O)cc1 | COc1ccc(C(CBr)C(O)=[OH+])cc1 | 200.7 |
| 2-furyl | O=C(O)C(CBr)c1ccco1 | OC(=[OH+])C(CBr)c1ccco1 | 196.6 |
| isopropyl | CC(C)C(CBr)C(=O)O | CC(C)C(CBr)C(O)=[OH+] | 197.9 |